Acidities, computed (gas phase, 298.15 K, ±0.02 eV)

CC(C)(C)C1CCSCCN1

{"ion_formed": "CC(C)(C)C1CCSCC[N-]1", "atom": "N", "deprotonation_enthalpy_ev": 16.452}

CC(C)(C)C1CCc2[nH]nnc2C1

{"ion_formed": "CC(C)(C)C1CCc2[n-]nnc2C1", "atom": "N", "deprotonation_enthalpy_ev": 14.882}

CC(C)(C)C1CNCO1

{"ion_formed": "CC(C)(C)C1C[N-]CO1", "atom": "N", "deprotonation_enthalpy_ev": 16.526}

CC(C)(C)C1CNCOC(S(N)(=O)=O)C1

{"ion_formed": "CC(C)(C)C1CNCOC(S([NH-])(=O)=O)C1", "atom": "N", "deprotonation_enthalpy_ev": 14.889}
{"ion_formed": "CC(C)(C)C1CNCO[C-](S(N)(=O)=O)C1", "atom": "C", "deprotonation_enthalpy_ev": 16.081}